Heats of reaction, calculated (gas phase, 298.15 K, ±0.6 kcal/mol)

| reaction | type | ΔH (kcal/mol) |
| --- | --- | --- |
| CCC=COS(C)(=O)=O + O ⇌ CCC(O)COS(C)(=O)=O | addition of water to the C=C bond | -12.6 |
| CCC=COS(C)(=O)=O + C ⇌ C=COS(C)(=O)=O + CCC | exchange of groups with methane | 6.0 |
| CCC=CSC + OO ⇌ CCC=CS(C)=O + O | oxidation of the sulfur atom with hydrogen peroxide | -51.5 |
| CCC=CSC + Cl ⇌ CCCC(Cl)SC | addition of hydrogen chloride to the C=C bond | -13.9 |
| CN(C)C=CC(=O)O ⇌ C=CN(C)C + O=C=O | loss of carbon dioxide | 0.5 |
| CN(C)C=CC(=O)O + Br ⇌ CN(C)C(Br)CC(=O)O | addition of hydrogen bromide to the C=C bond | -11.8 |
| CN(C)C=CC(C)(C)C + C=CC=C ⇌ CN(C)C1CC=CCC1C(C)(C)C | Diels-Alder reaction with 1,3-butadiene | -29.4 |
| CN(C)C=CC(C)(C)C + O ⇌ CN(C)CC(O)C(C)(C)C | addition of water to the C=C bond | -8.2 |
| CN(C)C=CC(F)(F)F + C ⇌ CC=CN(C)C + FC(F)F | exchange of groups with methane | 10.0 |
| CN(C)C=CC(F)(F)F + Cl ⇌ CN(C)C(Cl)CC(F)(F)F | addition of hydrogen chloride to the C=C bond | -13.8 |
| CN(C)C=CC(F)F + C=CC=C ⇌ CN(C)C1CC=CCC1C(F)F | Diels-Alder reaction with 1,3-butadiene | -33.4 |
| CN(C)C=CC(F)F + O ⇌ CN(C)C(O)CC(F)F | addition of water to the C=C bond | -9.8 |
| CN(C)C=CC(N)=O + Br ⇌ CN(C)CC(Br)C(N)=O | addition of hydrogen bromide to the C=C bond | -5.0 |
| CN(C)C=CC(N)=O + C ⇌ CC=CN(C)C + NC=O | exchange of groups with methane | 13.8 |
| CN(C)C=CC1CCC1 + Br ⇌ CN(C)C(Br)CC1CCC1 | addition of hydrogen bromide to the C=C bond | -19.6 |
| CN(C)C=CC1CCC1 + [H][H] ⇌ CCC(C)C=CN(C)C | opening of the four-membered ring with hydrogen | -35.0 |
| CN(C)C=CC1CO1 + [H][H] ⇌ CN(C)CCC1CO1 | hydrogenation of the C=C bond | -22.9 |
| CN(C)C=CC1CO1 + O ⇌ CN(C)C(O)CC1CO1 | addition of water to the C=C bond | -9.4 |
| CN(C)C=CC=O + ClCl ⇌ CN(C=CC=O)CCl + Cl | chlorination of a saturated carbon | -31.2 |
| CN(C)C=CC=O + O ⇌ CN(C)CC(O)C=O | addition of water to the C=C bond | 1.8 |
| CN(C)C=CC=[N+]=[N-] + O ⇌ CN(C)CC(O)C=[N+]=[N-] | addition of water to the C=C bond | -4.2 |
| CN(C)C=CC=[N+]=[N-] + Cl ⇌ CN(C)CC(Cl)C=[N+]=[N-] | addition of hydrogen chloride to the C=C bond | -7.1 |
| CN(C)C=CCC#N + C ⇌ C=CN(C)C + CCC#N | exchange of groups with methane | 3.7 |
| CN(C)C=CCC#N + Cl ⇌ CN(C)C(Cl)CCC#N | addition of hydrogen chloride to the C=C bond | -16.4 |